Calculated conformers (isolated molecules, atoms numbered as in the SMILES, hydrogens last, ±0.1 kcal/mol)

**CO[C@@H](O)[C@H](O)CO**

conformer,shape,energy above the lowest (kcal/mol)
1,C1-O2-C3-O4 59°; O2-C3-O4-H13 118°; O2-C3-C5-O6 -45°; C3-C5-O6-H15 35°; C3-C5-C7-O8 71°; hydrogen bond O4-H···O8 1.89 Å; hydrogen bond O6-H···O2 2.04 Å,0.00
2,C1-O2-C3-O4 66°; O2-C3-O4-H13 81°; O2-C3-C5-O6 61°; C3-C5-O6-H15 -45°; C3-C5-C7-O8 -62°; hydrogen bond O4-H···O8 1.90 Å; hydrogen bond O6-H···O2 2.23 Å,0.41
3,C1-O2-C3-O4 64°; O2-C3-O4-H13 74°; O2-C3-C5-O6 -65°; C3-C5-O6-H15 61°; C3-C5-C7-O8 -65°; hydrogen bond O4-H···O6 2.27 Å,1.02
4,C1-O2-C3-O4 69°; O2-C3-O4-H13 53°; O2-C3-C5-O6 -179°; C3-C5-O6-H15 46°; C3-C5-C7-O8 176°; hydrogen bond O6-H···O4 2.29 Å,1.24
5,C1-O2-C3-O4 71°; O2-C3-O4-H13 -94°; O2-C3-C5-O6 -171°; C3-C5-O6-H15 44°; C3-C5-C7-O8 63°; hydrogen bond O6-H···O4 2.16 Å,1.41

**CO[C@@H](O)[C@H](O)C[Si](C)(C)C**

conformer,shape,energy above the lowest (kcal/mol)
1,C1-O2-C3-O4 62°; O2-C3-O4-H16 77°; O2-C3-C5-O6 -64°; C3-C5-O6-H18 58°; C3-C5-C7-Si8 173°; hydrogen bond O4-H···O6 2.26 Å,0.00
2,C1-O2-C3-O4 63°; O2-C3-O4-H16 77°; O2-C3-C5-O6 -63°; C3-C5-O6-H18 59°; C3-C5-C7-Si8 -63°; hydrogen bond O4-H···O6 2.27 Å,0.88
3,C1-O2-C3-O4 71°; O2-C3-O4-H16 51°; O2-C3-C5-O6 -175°; C3-C5-O6-H18 41°; C3-C5-C7-Si8 175°; hydrogen bond O6-H···O4 2.21 Å,1.77
4,C1-O2-C3-O4 67°; O2-C3-O4-H16 -92°; O2-C3-C5-O6 -176°; C3-C5-O6-H18 50°; C3-C5-C7-Si8 177°; hydrogen bond O6-H···O4 2.21 Å,3.10
5,C1-O2-C3-O4 67°; O2-C3-O4-H16 63°; O2-C3-C5-O6 55°; C3-C5-O6-H18 -50°; C3-C5-C7-Si8 59°; hydrogen bond O6-H···O2 2.20 Å,3.58